Computed bond lengths and angles of NS(=O)(=O)[C@@H]1CSC[C@@H]2CC[C@@H]21 (gas phase, atoms numbered as in the SMILES, hydrogens last):

bond: length (Å)
- N1-S2: 1.649
- S2=O3: 1.430
- S2=O4: 1.431
- S2-C5: 1.785
- C5-C6: 1.522
- C6-S7: 1.804
- S7-C8: 1.805
- C8-C9: 1.521
- C9-C10: 1.550
- C10-C11: 1.546
- C11-C12: 1.546
- C12-C5: 1.524
- C12-C9: 1.552
- N1-H13: 1.010
- N1-H14: 1.010
- C5-H15: 1.092
- C6-H16: 1.090
- C6-H17: 1.088
- C8-H18: 1.089
- C8-H19: 1.092
- C9-H20: 1.089
- C10-H21: 1.088
- C10-H22: 1.089
- C11-H23: 1.088
- C11-H24: 1.086
- C12-H25: 1.089

angle: value (degrees)
- N1-S2-O3: 108.1
- N1-S2-O4: 106.9
- N1-S2-C5: 102.9
- O3-S2-O4: 121.3
- O3-S2-C5: 107.4
- O4-S2-C5: 108.6
- S2-C5-C6: 111.0
- S2-C5-C12: 108.1
- C6-C5-C12: 114.7
- C5-C6-S7: 110.4
- C6-S7-C8: 95.5
- S7-C8-C9: 113.0
- C8-C9-C10: 111.1
- C8-C9-C12: 114.2